**Proton affinities, calculated (gas phase, 298.15 K, machine-learned potential, ±1.9 kJ/mol)**

**CC(=O)CC(C)=NO**

| ion formed | atom | proton affinity (kJ/mol) |
| --- | --- | --- |
| CC(=O)CC(C)=[NH+]O | N | 906 |

**NC(=O)C1CCOCC1**

| ion formed | atom | proton affinity (kJ/mol) |
| --- | --- | --- |
| NC(=[OH+])C1CCOCC1 | O | 881 |

**C=CCC(=O)CCO**

| ion formed | atom | proton affinity (kJ/mol) |
| --- | --- | --- |
| C=CCC(=[OH+])CCO | O | 867 |